**Reaction enthalpies from bond strengths, calculated (gas phase, 298.15 K, bond dissociation enthalpies in kJ/mol, ±2 kJ/mol)**

CC#CCCCS(C)(=O)=O + chlorine, ClCl → hydrogen chloride, Cl + CC#CCCC(Cl)S(C)(=O)=O; broken H-C in CC#CCCCS(C)(=O)=O 422.0, Cl-Cl in chlorine, ClCl 242.0; formed H-Cl in hydrogen chloride, Cl 431.1, C-Cl in CC#CCCC(Cl)S(C)(=O)=O 346.9; ΔH 664.0 - 778.0 = -114.0 kJ/mol